Electron affinities of radicals, calculated (isolated molecules, 298.15 K, machine-learned potential, ±2 kJ/mol)

radical: anion | electron affinity (kJ/mol)
- COC1CCCC([NH])C1: COC1CCCC([NH-])C1 | 92.9
- [NH]Cc1cc(C(F)(F)F)[nH]n1: [NH-]Cc1cc(C(F)(F)F)[nH]n1 | 111.3
- CS(=O)(=O)CC(=O)Nc1cccc(C[NH])c1: CS(=O)(=O)CC(=O)Nc1cccc(C[NH-])c1 | 119.8
- CCC(F)(F)c1csc(N(C)CO[CH]C(=O)OC)n1: CCC(F)(F)c1csc(N(C)CO[CH-]C(=O)OC)n1 | 182.6
- [CH2]C(=O)NCN(C)C(=O)COC(C)=O: [CH2-]C(=O)NCN(C)C(=O)COC(C)=O | 183.0
- O=C(O)CC1=N[N]CC1: O=C(O)CC1=N[N-]CC1 | 184.1
- CC(=O)NCN(C)C(=O)[CH]OC(C)=O: CC(=O)NCN(C)C(=O)[CH-]OC(C)=O | 195.4
- O=C(O)[CH]C1=NNCC1: O=C(O)[CH-]C1=NNCC1 | 195.8
- [CH2]C(=O)OCC(=O)N(C)CNC(C)=O: [CH2-]C(=O)OCC(=O)N(C)CNC(C)=O | 236.4
- [CH2]S(=O)(=O)CC(=O)Nc1cccc(CN)c1: [CH2-]S(=O)(=O)CC(=O)Nc1cccc(CN)c1 | 278.7
- O=C(O)c1ccc([S])o1: O=C(O)c1ccc([S-])o1 | 279.6
- NC[N]C(=O)NC[N+](=O)[O-]: NC[N-]C(=O)NC[N+](=O)[O-] | 306.0
- CC(=O)[N]CN(C)C(=O)COC(C)=O: CC(=O)[N-]CN(C)C(=O)COC(C)=O | 317.4
- CS(=O)(=O)[CH]C(=O)Nc1cccc(CN)c1: CS(=O)(=O)[CH-]C(=O)Nc1cccc(CN)c1 | 323.1
- CS(=O)(=O)CC(=O)[N]c1cccc(CN)c1: CS(=O)(=O)CC(=O)[N-]c1cccc(CN)c1 | 328.3
- NCNC(=O)[N]C[N+](=O)[O-]: NCNC(=O)[N-]C[N+](=O)[O-] | 331.1
- NCC1=N[N]C(C(F)(F)F)=C1: NCc1cc(C(F)(F)F)[n-]n1 | 352.3
- [O]C(=O)CC1=NNCC1: O=C([O-])CC1=NNCC1 | 354.2
- [O]C(=O)c1ccc(S)o1: O=C([O-])c1ccc(S)o1 | 371.0